Conformers of O=C[C@@H]1CC(=O)N(C2CC2)C1, calculated (gas phase, atoms numbered as in the SMILES, hydrogens last, from a machine-learned potential, ±0.4 kJ/mol)

conformer: shape | ΔE (kJ/mol)
1: O1-C2-C3-C4 120°; C5-N7-C8-C9 -129° | 0.00
2: O1-C2-C3-C4 121°; C5-N7-C8-C9 48° | 3.82
3: O1-C2-C3-C4 118°; C5-N7-C8-C9 62° | 3.86
4: O1-C2-C3-C4 115°; C5-N7-C8-C9 -48° | 5.97
5: O1-C2-C3-C4 -7°; C5-N7-C8-C9 116° | 7.26